## Isomers (computed, isolated molecules, 298.15 K)

### C7H15FOSi (±0.2 kcal/mol)

isomer,relative enthalpy (kcal/mol)
C[Si](C)(C)C/C(O)=C/CF,0.0
C[Si](C)(C)C/C(O)=C\CF,0.7

### C4H6N4O2 (±0.2 kcal/mol)

isomer,relative enthalpy (kcal/mol)
N[C@@H](/C=N/O)c1cnno1,0.0
N[C@@H](/C=N\O)c1cnno1,0.1

### C8H11NO (±0.2 kcal/mol)

isomer,relative enthalpy (kcal/mol)
C#CC[C@@H](/C=C\N)OC=C,0.0
C#CC[C@@H](/C=C/N)OC=C,0.9

### C12H15NO2 (±0.2 kcal/mol)

isomer,relative enthalpy (kcal/mol)
CO[C@@H]1CC[C@H](c2ccc(N)cc2)C1=O,0.0
CO[C@@H]1CC[C@@H](c2ccc(N)cc2)C1=O,1.0

### C12H11Cl (±0.6 kcal/mol)

isomer,relative enthalpy (kcal/mol)
C=CC1=C[C@@H](c2ccc(Cl)cc2)C1,0.0
C#CC[C@@H]1C[C@H]1c1ccc(Cl)cc1,16.0
C=C(C)C1=C[C@@H]1c1ccc(Cl)cc1,18.5
C=C(C)[C@@H]1C=C1c1ccc(Cl)cc1,20.6
C=CCC1=C[C@@H]1c1ccc(Cl)cc1,25.7

### C11H19NO (±0.2 kcal/mol)

isomer,relative enthalpy (kcal/mol)
CC(=O)N[C@@H]1CCC[C@H](C2CC2)C1,0.0
CC(=O)N[C@@H]1CCC[C@@H](C2CC2)C1,0.9

### C13H13F2N (±0.3 kcal/mol)

isomer,relative enthalpy (kcal/mol)
Nc1ccc(/C=C/C=C/C=C/C(F)F)cc1,0.0
Nc1ccc(/C=C/C=C\C=C\C(F)F)cc1,0.8
Nc1ccc(/C=C/C=C/C=C\C(F)F)cc1,1.2
Nc1ccc(/C=C/C=C\C=C/C(F)F)cc1,2.9

### C6H12F2Si (±0.19 kcal/mol)

isomer,relative enthalpy (kcal/mol)
C[Si](C)(C)/C=C/C(F)F,0.0
C[Si](C)(C)/C=C\C(F)F,1.2